**Conformers (computed, isolated molecules, atoms numbered as in the SMILES, hydrogens last, ±0.1 kcal/mol)**

C#C[C@@H](C=C)C[C@H](Br)C=C:

conformer: shape, relative energy (kcal/mol)
- 1: C2-C3-C4-C5 4°; C2-C3-C6-C7 61°; C3-C6-C7-Br8 -175°; C6-C7-C9-C10 -120°, 0.00
- 2: C2-C3-C4-C5 -124°; C2-C3-C6-C7 59°; C3-C6-C7-Br8 -175°; C6-C7-C9-C10 -120°, 0.40
- 3: C2-C3-C4-C5 -127°; C2-C3-C6-C7 177°; C3-C6-C7-Br8 -63°; C6-C7-C9-C10 2°, 0.84
- 4: C2-C3-C4-C5 4°; C2-C3-C6-C7 62°; C3-C6-C7-Br8 -168°; C6-C7-C9-C10 11°, 1.59
- 5: C2-C3-C4-C5 -122°; C2-C3-C6-C7 62°; C3-C6-C7-Br8 -168°; C6-C7-C9-C10 11°, 1.86

C#C[C@@H](C=C)C[C@H](C=C)B(O)O:

- 1: C2-C3-C4-C5 -123°; C2-C3-C6-C7 173°; C3-C6-C7-C8 -63°; C6-C7-C8-C9 135°; C6-C7-B10-O11 -29°, 0.00
- 2: C2-C3-C4-C5 1°; C2-C3-C6-C7 -60°; C3-C6-C7-C8 -164°; C6-C7-C8-C9 124°; C6-C7-B10-O11 52°, 1.79
- 3: C2-C3-C4-C5 -124°; C2-C3-C6-C7 175°; C3-C6-C7-C8 -165°; C6-C7-C8-C9 124°; C6-C7-B10-O11 39°, 2.21

C#C[C@@H](C=C)C[C@@H](C=C)C(=C)C:

- 1: C2-C3-C4-C5 4°; C2-C3-C6-C7 62°; C3-C6-C7-C8 65°; C6-C7-C8-C9 -115°; C6-C7-C10-C11 -15°, 0.00
- 2: C2-C3-C4-C5 4°; C2-C3-C6-C7 63°; C3-C6-C7-C8 67°; C6-C7-C8-C9 -116°; C6-C7-C10-C11 121°, 0.68
- 3: C2-C3-C4-C5 -123°; C2-C3-C6-C7 172°; C3-C6-C7-C8 174°; C6-C7-C8-C9 140°; C6-C7-C10-C11 129°, 0.69
- 4: C2-C3-C4-C5 9°; C2-C3-C6-C7 175°; C3-C6-C7-C8 -178°; C6-C7-C8-C9 -119°; C6-C7-C10-C11 123°, 1.13
- 5: C2-C3-C4-C5 126°; C2-C3-C6-C7 60°; C3-C6-C7-C8 65°; C6-C7-C8-C9 -117°; C6-C7-C10-C11 122°, 1.74

C#C[C@@H](C=C)C[C@H](C=C)C(=C)C:

- 1: C2-C3-C4-C5 3°; C2-C3-C6-C7 61°; C3-C6-C7-C8 -178°; C6-C7-C8-C9 121°; C6-C7-C10-C11 -118°, 0.00
- 2: C2-C3-C4-C5 -120°; C2-C3-C6-C7 174°; C3-C6-C7-C8 -65°; C6-C7-C8-C9 121°; C6-C7-C10-C11 16°, 0.09
- 3: C2-C3-C4-C5 -125°; C2-C3-C6-C7 61°; C3-C6-C7-C8 -179°; C6-C7-C8-C9 120°; C6-C7-C10-C11 -118°, 0.32
- 4: C2-C3-C4-C5 126°; C2-C3-C6-C7 60°; C3-C6-C7-C8 -179°; C6-C7-C8-C9 120°; C6-C7-C10-C11 -119°, 1.02
- 5: C2-C3-C4-C5 9°; C2-C3-C6-C7 174°; C3-C6-C7-C8 -60°; C6-C7-C8-C9 123°; C6-C7-C10-C11 -119°, 1.28

C#C[C@@H](C=C)C[C@@H](C=C)C(C)C:

- 1: C2-C3-C4-C5 4°; C2-C3-C6-C7 64°; C3-C6-C7-C8 69°; C6-C7-C8-C9 -117°; C6-C7-C10-C11 173°, 0.00
- 2: C2-C3-C4-C5 5°; C2-C3-C6-C7 64°; C3-C6-C7-C8 73°; C6-C7-C8-C9 14°; C6-C7-C10-C11 -56°, 1.15
- 3: C2-C3-C4-C5 5°; C2-C3-C6-C7 63°; C3-C6-C7-C8 70°; C6-C7-C8-C9 19°; C6-C7-C10-C11 -62°, 1.21
- 4: C2-C3-C4-C5 -119°; C2-C3-C6-C7 179°; C3-C6-C7-C8 179°; C6-C7-C8-C9 -118°; C6-C7-C10-C11 -58°, 1.35
- 5: C2-C3-C4-C5 125°; C2-C3-C6-C7 61°; C3-C6-C7-C8 69°; C6-C7-C8-C9 19°; C6-C7-C10-C11 173°, 2.23

C#C[C@@H](C=C)C[C@@H](C=C)C(F)F:

- 1: C2-C3-C4-C5 3°; C2-C3-C6-C7 60°; C3-C6-C7-C8 64°; C6-C7-C8-C9 -116°; C6-C7-C10-F11 -59°, 0.00
- 2: C2-C3-C4-C5 126°; C2-C3-C6-C7 58°; C3-C6-C7-C8 64°; C6-C7-C8-C9 -118°; C6-C7-C10-F11 -59°, 0.96
- 3: C2-C3-C4-C5 4°; C2-C3-C6-C7 63°; C3-C6-C7-C8 70°; C6-C7-C8-C9 14°; C6-C7-C10-F11 60°, 1.64
- 4: C2-C3-C4-C5 2°; C2-C3-C6-C7 56°; C3-C6-C7-C8 55°; C6-C7-C8-C9 102°; C6-C7-C10-F11 64°, 1.80
- 5: C2-C3-C4-C5 4°; C2-C3-C6-C7 -75°; C3-C6-C7-C8 68°; C6-C7-C8-C9 -132°; C6-C7-C10-F11 59°, 2.06